# Computed enthalpies of isomers (isolated molecules, 298.15 K)

## C11H11NS (±1 kJ/mol)

isomer	ΔH relative to the lowest isomer listed (kJ/mol)
CSC/C=C/c1ccc(C#N)cc1	0
CSC/C=C\c1ccc(C#N)cc1	10

## C13H12F3N (±1.1 kJ/mol)

isomer	ΔH relative to the lowest isomer listed (kJ/mol)
N[C@H]1C=C[C@H](c2ccc(C(F)(F)F)cc2)C=C1	0
N[C@H]1C=C[C@@H](c2ccc(C(F)(F)F)cc2)C=C1	1

## C9H9FO (±0.9 kJ/mol)

isomer	ΔH relative to the lowest isomer listed (kJ/mol)
F[C@@H](c1ccccc1)[C@@H]1CO1	0
F[C@@H](c1ccccc1)[C@H]1CO1	0

## C5H8N2O2 (±1.7 kJ/mol)

isomer	ΔH relative to the lowest isomer listed (kJ/mol)
CC(=O)[C@@H]1CN1C(N)=O	0
O=C(O)C[C@@H]1CCN=N1	5
COC(=O)[C@@H]1CCN=N1	61
CC(=O)NC1=NOCC1	70
C=CC[C@@H]1CN1[N+](=O)[O-]	432

## C8H8N2O3 (±1 kJ/mol)

isomer	ΔH relative to the lowest isomer listed (kJ/mol)
NC(=O)CC(=O)/N=C/c1ccco1	0
NC(=O)CC(=O)/N=C\c1ccco1	0

## C9H15N7O4S (±4 kJ/mol)

isomer	ΔH relative to the lowest isomer listed (kJ/mol)
CC(=O)Nc1c(S(N)(=O)=O)nnc(N)c1NCCC(N)=O	0
O=C(Nc1nnon1)C1(S(=O)(=O)NC2CC2)NCCCN1	411